**Interaction energies, calculated (isolated molecules, molecules kept rigid in the shapes that they have in contact, zero with the same shapes far apart, ±0.1 kcal/mol)**

**CSSCCl and S (hydrogen sulfide), Cl···S**

| distance (Å) | interaction energy (kcal/mol) |
| --- | --- |
| 3.51 | -2.6 |
| 3.71 | -3.8 |
| 3.91 | -4.1 |
| 4.11 | -3.9 |
| 4.31 | -3.6 |
| 4.61 | -2.9 |
| 4.91 | -2.3 |
| 5.41 | -1.5 |
| 5.91 | -1.0 |
| 6.91 | -0.4 |
| 7.91 | -0.2 |
| 9.91 | 0.0 |

**[SiH3]CCCBr and CC#N (acetonitrile), Br···C**

| distance (Å) | interaction energy (kcal/mol) |
| --- | --- |
| 3.31 | -3.1 |
| 3.51 | -4.5 |
| 3.71 | -4.8 |
| 3.91 | -4.6 |
| 4.11 | -4.2 |
| 4.41 | -3.4 |
| 4.71 | -2.7 |
| 5.21 | -1.8 |
| 5.71 | -1.3 |
| 6.71 | -0.7 |
| 7.71 | -0.4 |
| 9.71 | -0.1 |

**CP(C)C#[N+][O-] and CCO (ethanol), N···O**

| distance (Å) | interaction energy (kcal/mol) |
| --- | --- |
| 2.59 | -3.4 |
| 2.79 | -6.2 |
| 2.99 | -6.8 |
| 3.19 | -6.4 |
| 3.39 | -5.8 |
| 3.69 | -4.6 |
| 3.99 | -3.6 |
| 4.49 | -2.4 |
| 4.99 | -1.6 |
| 5.99 | -0.8 |
| 6.99 | -0.4 |
| 8.99 | -0.2 |

**C=C=CCCCl and Nc1ccccc1 (aniline), Cl···C**

| distance (Å) | interaction energy (kcal/mol) |
| --- | --- |
| 3.37 | -3.1 |
| 3.57 | -5.6 |
| 3.77 | -6.2 |
| 3.97 | -5.9 |
| 4.17 | -5.2 |
| 4.47 | -4.0 |
| 4.77 | -3.0 |
| 5.27 | -1.8 |
| 5.77 | -1.1 |
| 6.77 | -0.5 |
| 7.77 | -0.3 |
| 9.77 | -0.1 |

**CS(=O)(=O)CCl and Oc1ccccc1 (phenol), O···H**

| distance (Å) | interaction energy (kcal/mol) |
| --- | --- |
| 1.52 | -4.3 |
| 1.72 | -9.0 |
| 1.92 | -10.0 |
| 2.12 | -9.5 |
| 2.32 | -8.3 |
| 2.62 | -6.4 |
| 2.92 | -4.7 |
| 3.42 | -2.8 |
| 3.92 | -1.7 |
| 4.92 | -0.6 |
| 5.92 | -0.3 |
| 7.92 | -0.1 |

**CC(C)=O (acetone) and CNC(C)=O (N-methylacetamide), C···O**

| distance (Å) | interaction energy (kcal/mol) |
| --- | --- |
| 2.59 | -4.5 |
| 2.79 | -7.1 |
| 2.99 | -7.7 |
| 3.19 | -7.4 |
| 3.39 | -6.6 |
| 3.69 | -5.3 |
| 3.99 | -4.2 |
| 4.49 | -2.8 |
| 4.99 | -1.9 |
| 5.99 | -1.0 |
| 6.99 | -0.6 |
| 8.99 | -0.3 |